Conformers, calculated (isolated molecules, atoms numbered as in the SMILES, hydrogens last, ±0.004 eV)

CN(/C=C/c1ccncc1)CC(F)F:

| conformer | shape | relative energy (eV) |
| --- | --- | --- |
| 1 | C1-N2-C3-C4 -3°; C3-C4-C5-C6 -162°; C1-N2-C11-C12 -76°; N2-C11-C12-F13 65° | 0.000 |
| 2 | C1-N2-C3-C4 164°; C3-C4-C5-C6 170°; C1-N2-C11-C12 -82°; N2-C11-C12-F13 -174° | 0.028 |
| 3 | C1-N2-C3-C4 -5°; C3-C4-C5-C6 -164°; C1-N2-C11-C12 -72°; N2-C11-C12-F13 -65° | 0.035 |

CN(/C=C\c1ccncc1)CC(F)F:

| conformer | shape | relative energy (eV) |
| --- | --- | --- |
| 1 | C1-N2-C3-C4 -23°; C3-C4-C5-C6 -37°; C1-N2-C11-C12 90°; N2-C11-C12-F13 -63° | 0.000 |
| 2 | C1-N2-C3-C4 -22°; C3-C4-C5-C6 -38°; C1-N2-C11-C12 87°; N2-C11-C12-F13 -59° | 0.021 |
| 3 | C1-N2-C3-C4 -176°; C3-C4-C5-C6 34°; C1-N2-C11-C12 -84°; N2-C11-C12-F13 63° | 0.024 |
| 4 | C1-N2-C3-C4 -179°; C3-C4-C5-C6 -145°; C1-N2-C11-C12 -89°; N2-C11-C12-F13 61° | 0.025 |
| 5 | C1-N2-C3-C4 -179°; C3-C4-C5-C6 38°; C1-N2-C11-C12 86°; N2-C11-C12-F13 -66° | 0.027 |

CO[C@H](c1cccc(Br)c1)C(C)(C)C:

| conformer | shape | relative energy (eV) |
| --- | --- | --- |
| 1 | C1-O2-C3-C4 -71°; O2-C3-C4-C5 144°; O2-C3-C11-C12 -179° | 0.000 |
| 2 | C1-O2-C3-C4 -71°; O2-C3-C4-C5 -35°; O2-C3-C11-C12 -60° | 0.002 |

CCOC(=O)/C=C\Cc1ccccc1:

| conformer | shape | relative energy (eV) |
| --- | --- | --- |
| 1 | C1-C2-O3-C4 -180°; C2-O3-C4-O5 0°; O3-C4-C6-C7 -170°; C6-C7-C8-C9 -105°; C7-C8-C9-C10 -93° | 0.000 |
| 2 | C1-C2-O3-C4 178°; C2-O3-C4-O5 -1°; O3-C4-C6-C7 -169°; C6-C7-C8-C9 -107°; C7-C8-C9-C10 76° | 0.001 |
| 3 | C1-C2-O3-C4 -81°; C2-O3-C4-O5 -1°; O3-C4-C6-C7 -169°; C6-C7-C8-C9 -106°; C7-C8-C9-C10 84° | 0.004 |
| 4 | C1-C2-O3-C4 -82°; C2-O3-C4-O5 -1°; O3-C4-C6-C7 -169°; C6-C7-C8-C9 -105°; C7-C8-C9-C10 -85° | 0.008 |

C=CC[C@H](O)[C@H](O)CC(=O)OC:

| conformer | shape | relative energy (eV) |
| --- | --- | --- |
| 1 | C1-C2-C3-C4 -101°; C2-C3-C4-O5 63°; C3-C4-O5-H19 -42°; C3-C4-C6-O7 -52°; C4-C6-O7-H21 -179°; hydrogen bond O7-H···O10 2.04 Å | 0.000 |
| 2 | C1-C2-C3-C4 -13°; C2-C3-C4-O5 -64°; C3-C4-O5-H19 43°; C3-C4-C6-O7 -61°; C4-C6-O7-H21 179°; hydrogen bond O7-H···O10 2.04 Å | 0.042 |
| 3 | C1-C2-C3-C4 -126°; C2-C3-C4-O5 -65°; C3-C4-O5-H19 -65°; C3-C4-C6-O7 168°; C4-C6-O7-H21 -24°; hydrogen bond O5-H···O10 1.83 Å; hydrogen bond O7-H···O5 2.05 Å | 0.054 |
| 4 | C1-C2-C3-C4 -122°; C2-C3-C4-O5 -179°; C3-C4-O5-H19 -175°; C3-C4-C6-O7 -180°; C4-C6-O7-H21 -169°; hydrogen bond O5-H···O7 2.22 Å | 0.094 |
| 5 | C1-C2-C3-C4 -106°; C2-C3-C4-O5 60°; C3-C4-O5-H19 -72°; C3-C4-C6-O7 68°; C4-C6-O7-H21 171°; hydrogen bond O7-H···O10 2.10 Å | 0.096 |

CC(=O)[C@]12CCCO[C@H]1[C@H](CN[C@H]1CSCO[C@H]1C(C)C)CCC2:

| conformer | shape | relative energy (eV) |
| --- | --- | --- |
| 1 | C1-C2-C4-C5 85°; C9-C10-C11-N12 -71°; C10-C11-N12-C13 166°; C11-N12-C13-C14 54°; O17-C18-C19-C20 -68° | 0.000 |
| 2 | C1-C2-C4-C5 85°; C9-C10-C11-N12 165°; C10-C11-N12-C13 -95°; C11-N12-C13-C14 58°; O17-C18-C19-C20 -64° | 0.158 |
| 3 | C1-C2-C4-C5 84°; C9-C10-C11-N12 -65°; C10-C11-N12-C13 -174°; C11-N12-C13-C14 74°; O17-C18-C19-C20 56° | 0.166 |
| 4 | C1-C2-C4-C5 152°; C9-C10-C11-N12 176°; C10-C11-N12-C13 172°; C11-N12-C13-C14 68°; O17-C18-C19-C20 -63° | 0.263 |